# Computed geometry (isolated molecules, Å, at the energy minimum)

## CCOc1nnc(/C=N/O)cc1N, C7H10N4O2

Rotational constants (GHz): 2.357, 0.353, 0.308

23
C7H10N4O2
H 0.54 1.67 -2.21
O -0.76 0.15 1.79
C -0.13 1.09 -0.25
C -0.24 -0.06 0.57
N -0.61 2.29 0.21
H -0.26 3.12 -0.24
N 1.55 0.14 -4.00
O 2.12 -0.39 -5.15
H -0.85 0.23 4.42
C 1.38 -0.77 -3.12
H -1.61 -1.35 4.62
C 0.79 -0.44 -1.82
N 0.14 -1.27 0.22
C -1.49 -0.51 3.94
C -0.88 -0.99 2.65
N 0.66 -1.47 -1.00
H -0.73 2.36 1.20
H -1.50 -1.74 2.15
H 2.18 0.37 -5.73
C 0.41 0.88 -1.49
H 1.65 -1.80 -3.30
H 0.11 -1.43 2.79
H -2.47 -0.07 3.76

## CCOc1nnc(CS(C)(=O)=O)[nH]1, C6H11N3O3S

Rotational constants (GHz): 1.925, 0.322, 0.302

24
C6H11N3O3S
H -0.39 -0.33 -1.52
H 2.96 -2.00 0.98
H -2.55 3.04 0.90
H -2.16 1.28 0.92
O -2.78 3.33 -1.86
N 0.23 0.06 -0.83
H 2.40 -4.19 -0.13
C -2.71 2.08 0.42
H -0.26 3.41 -0.59
O -2.33 0.89 -1.86
C 0.99 -0.58 0.09
N 1.49 0.24 0.97
O 1.14 -1.90 0.02
H -0.11 2.61 -2.17
N 1.03 1.51 0.62
S -2.18 2.19 -1.26
H 1.00 -4.36 0.93
C -0.42 2.48 -1.13
H -3.77 1.84 0.38
H 2.63 -4.40 1.61
C 2.00 -3.94 0.85
C 1.97 -2.45 1.06
C 0.28 1.37 -0.44
H 1.55 -2.17 2.02

## CCOc1nnc(F)[nH]1, C4H6FN3O

Rotational constants (GHz): 6.716, 0.811, 0.730

15
C4H6FN3O
C 0.22 -0.12 1.44
C 0.14 0.16 -0.86
N -0.45 0.10 -2.09
C -0.69 -0.58 2.55
H -1.37 -0.22 -2.32
N 1.35 0.64 -0.93
F 0.31 0.68 -4.20
H -1.59 0.03 2.60
H -0.17 -0.51 3.50
O -0.53 -0.24 0.21
H -0.98 -1.62 2.40
H 1.12 -0.73 1.36
H 0.52 0.92 1.56
C 0.52 0.59 -2.91
N 1.60 0.91 -2.29

## CCOc1nnc(N)s1, C4H7N3OS

Rotational constants (GHz): 4.670, 0.750, 0.652

16
C4H7N3OS
C 1.13 2.49 -1.81
C 0.72 1.08 -1.46
H 1.52 2.52 -2.82
H -1.51 -3.64 2.32
C -1.01 -1.84 1.67
H -0.06 0.70 -2.12
H 1.91 2.84 -1.13
C -0.20 -0.06 0.35
H -1.32 -2.52 3.55
N -0.14 -1.19 -0.27
H 1.55 0.38 -1.49
N -0.61 -2.23 0.51
N -1.61 -2.68 2.59
H 0.28 3.17 -1.74
O 0.20 1.12 -0.11
S -0.86 -0.13 1.96

## CCOc1nnc(NCc2ccc(S)c(Nc3cocc3C)n2)s1, C15H17N5O2S2

Rotational constants (GHz): 0.346, 0.089, 0.072

41
C15H17N5O2S2
C 4.20 1.21 1.35
H -1.96 -1.71 0.38
S -0.41 1.48 5.76
C -0.08 0.62 3.13
H 1.48 1.39 4.14
C -0.90 -1.91 -7.59
N -1.41 0.08 -0.58
H -2.54 -1.69 -6.19
C -2.30 0.51 4.03
H -3.78 -0.17 2.60
H 1.55 -0.35 0.54
H -3.00 0.66 4.84
N -2.10 -1.64 -3.60
H 4.94 2.68 3.52
H -0.51 0.40 -0.24
H 0.15 -2.19 -7.57
H -1.43 -2.61 -8.24
C -1.80 -0.12 1.79
C -0.97 0.80 4.22
C -1.15 -0.95 -4.14
C 2.23 0.86 2.30
C 3.51 1.49 2.48
N 1.24 0.92 3.28
H -0.99 -0.91 -8.01
S -0.33 0.16 -3.08
N -0.49 0.16 1.96
H 3.96 1.67 4.57
H 0.22 0.39 6.21
H 5.19 1.46 1.03
H -3.23 -0.51 0.25
C -1.49 -1.97 -6.21
C -2.17 -0.64 0.43
C -1.42 -0.43 -1.85
H 3.27 3.12 3.85
O -0.75 -1.02 -5.40
O 3.46 0.46 0.50
C -2.74 0.05 2.78
H -1.39 -2.95 -5.75
C 2.25 0.25 1.09
C 3.94 2.28 3.67
N -2.26 -1.34 -2.25

## CCOc1nnc(O)c(C[C@H](C)O)c1C(=O)CC, C12H18N2O4

Rotational constants (GHz): 0.547, 0.335, 0.225

36
C12H18N2O4
C -0.52 0.19 -0.34
H -0.56 -2.47 2.95
H -3.20 2.88 0.82
H -3.49 3.41 3.25
H 2.86 -2.11 -3.59
H -3.67 1.68 2.97
C -0.44 -0.96 0.63
H 2.41 -3.24 -2.31
N -1.22 2.46 -0.77
C -0.07 1.29 -2.37
C 0.02 0.11 -1.60
H 0.63 -1.06 -3.26
C 0.39 -1.97 2.78
N -0.64 2.40 -1.99
C -1.15 1.41 0.01
C 2.18 -1.17 -1.78
C -2.97 2.51 2.94
H 0.20 -2.01 -1.83
H -1.71 3.51 1.49
H -0.43 0.02 2.49
C 2.89 -2.28 -2.52
H 0.84 -1.73 3.74
H 1.04 -2.67 2.27
O -1.74 1.47 1.22
O -0.84 -2.06 0.29
C -2.42 2.69 1.55
H 3.93 -2.34 -2.20
H 2.65 -0.21 -2.00
H 0.34 2.17 -3.96
O 0.50 1.29 -3.60
C 0.20 -0.70 1.97
C 0.70 -1.10 -2.17
H 1.15 -0.20 1.77
H -2.17 2.32 3.65
O 2.31 -1.32 -0.37
H 2.00 -2.21 -0.14